**Computed bonds broken and formed (isolated molecules, 298.15 K, bond dissociation enthalpies in kcal/mol, from a machine-learned potential, ±0.5 kcal/mol)**

CC(N)(C#N)CC(=O)O + N (ammonia) → NO (hydroxylamine) + CC(N)(C#N)CC=O: ΔH 63.9 kcal/mol
  broken: O-C in CC(N)(C#N)CC(=O)O 110.4, N-H in N (ammonia) 107.2
  formed: O-N in NO (hydroxylamine) 63.6, C-H in CC(N)(C#N)CC=O 90.1

COc1cccnc1F + [H][H] (hydrogen) → CO (methanol) + Fc1ccccn1 (2-fluoropyridine): ΔH -14.8 kcal/mol
  broken: O-C in COc1cccnc1F 100.8, H-H in [H][H] (hydrogen) 104.1
  formed: O-H in CO (methanol) 104.7, C-H in Fc1ccccn1 (2-fluoropyridine) 115.0

S=C(CS)OCCl + O (water) → OCOC(=S)CS + Cl (hydrogen chloride): ΔH -3.6 kcal/mol
  broken: C-Cl in S=C(CS)OCCl 81.4, O-H in O (water) 118.6
  formed: C-O in OCOC(=S)CS 100.6, Cl-H in Cl (hydrogen chloride) 103.0

CC(Cl)CC(=O)O + O (water) → CO (methanol) + O=C(O)CCCl: ΔH 18.0 kcal/mol
  broken: C-C in CC(Cl)CC(=O)O 89.3, O-H in O (water) 118.6
  formed: C-O in CO (methanol) 91.8, C-H in O=C(O)CCCl 98.1